Heats of reaction (calculated, gas phase, 298.15 K, ±2 kJ/mol)

{"reaction": "CN=CCN(C)C + methane (C) → CC=NC + trimethylamine (CN(C)C)", "reaction_enthalpy_kj_per_mol": 12}
{"reaction": "CN=CCN(C)C + methane (C) → C=NC + CCN(C)C", "reaction_enthalpy_kj_per_mol": 33}
{"reaction": "CN=CCNC(C)=O + hydrogen ([H][H]) → CNCCNC(C)=O", "reaction_enthalpy_kj_per_mol": -81}
{"reaction": "CN=CCNC(C)=O + chlorine (ClCl) → CC(=O)NCC=NCCl + hydrogen chloride (Cl)", "reaction_enthalpy_kj_per_mol": -114}
{"reaction": "CN=CCOC(C)=O + methane (C) → ethane (CC) + CN=CCOC=O", "reaction_enthalpy_kj_per_mol": 42}
{"reaction": "CN=CCOC(C)=O + water (O) → acetic acid (CC(=O)O) + CN=CCO", "reaction_enthalpy_kj_per_mol": 1}
{"reaction": "CN=CCOC(F)(F)F + chlorine (ClCl) → FC(F)(F)OCC=NCCl + hydrogen chloride (Cl)", "reaction_enthalpy_kj_per_mol": -112}
{"reaction": "CN=CCOC(F)(F)F + chlorine (ClCl) → CN=CC(Cl)OC(F)(F)F + hydrogen chloride (Cl)", "reaction_enthalpy_kj_per_mol": -117}
{"reaction": "CN=CCOc1ccccc1 + hydrogen ([H][H]) → CNCCOc1ccccc1", "reaction_enthalpy_kj_per_mol": -92}
{"reaction": "CN=CCOc1ccccc1 + nitric acid (O[N+](=O)[O-]) → CN=CCOc1cccc([N+](=O)[O-])c1 + water (O)", "reaction_enthalpy_kj_per_mol": -129}
{"reaction": "CN=CCS + chlorine (ClCl) → SCC=NCCl + hydrogen chloride (Cl)", "reaction_enthalpy_kj_per_mol": -116}
{"reaction": "CN=CCS + methane (C) → C=NC + CCS", "reaction_enthalpy_kj_per_mol": 34}